# Calculated conformers of COc1cc(/C=N\O)cnn1 (gas phase, atoms numbered as in the SMILES, hydrogens last, machine-learned potential, ±0.4 kJ/mol)

conformer	shape	relative energy (kJ/mol)
1	C1-O2-C3-C4 -180°; C4-C5-C6-N7 -1°; C6-N7-O8-H17 -180°	0.0
2	C1-O2-C3-C4 -180°; C4-C5-C6-N7 -179°; C6-N7-O8-H17 180°	2.8